**Reaction energies (computed, isolated molecules, 298.15 K, machine-learned potential, ±0.02 eV)**

reaction: type; ΔH (eV); ΔG (eV)
NC[N+](=O)[O-] + 3 [H][H] (hydrogen) → NCN + 2 O (water): reduction of the nitro group with hydrogen; -4.501; -4.322
NC[N+](=O)[O-] + ClCl (chlorine) → NC(Cl)[N+](=O)[O-] + Cl (hydrogen chloride): chlorination of a saturated carbon; -1.174; -1.142
COCC(C)(C)C(C)=O + NO (hydroxylamine) → COCC(C)(C)C(C)=NO + O (water): oxime formation; -0.426; -0.361
COCC(C)(C)C(C)=O + CO (methanol) → COCC(C)(C)C(C)(O)OC: addition of methanol to the carbonyl group; -0.450; 0.170
OC1COC(C2CC2)C1 + ClCl (chlorine) → OC1COC(Cl)(C2CC2)C1 + Cl (hydrogen chloride): chlorination of a saturated carbon; -1.607; -1.564
OC1COC(C2CC2)C1 + [H][H] (hydrogen) → CC(C)C1CC(O)CO1: opening of the three-membered ring with hydrogen; -1.640; -1.275
C=CC1CC(O)CO1 + Br (hydrogen bromide) → OC1COC(CCBr)C1: addition of hydrogen bromide to the C=C bond; -0.783; -0.317
C=CC1CC(O)CO1 + C (methane) → C=C (ethylene) + CC1CC(O)CO1: exchange of groups with methane; 0.181; 0.135
NCCC(Cl)Cl + C (methane) → CC(Cl)Cl + CCN (ethylamine): exchange of groups with methane; 0.160; 0.072
NCCC(Cl)Cl → NCC=CCl + Cl (hydrogen chloride): loss of hydrogen chloride; 0.622; 0.146
[SiH3]C1=NNCC1 + ClCl (chlorine) → [SiH3]C1=NNC(Cl)C1 + Cl (hydrogen chloride): chlorination of a saturated carbon; -1.480; -1.461
[SiH3]C1=NNCC1 + ClCl (chlorine) → [SiH3]C1=NNCC1Cl + Cl (hydrogen chloride): chlorination of a saturated carbon; -1.268; -1.254
NCc1ccc(N)cn1 + O[N+](=O)[O-] (nitric acid) → NCc1ccc(N)c([N+](=O)[O-])n1 + O (water): nitration of the aromatic ring with nitric acid; -1.386; -1.302
NCc1ccc(N)cn1 + ClCl (chlorine) → NCc1ncc(N)cc1Cl + Cl (hydrogen chloride): chlorination of the aromatic ring; -1.278; -1.251
SC1CCCC1Br + Cl (hydrogen chloride) → SC1CCCC1Cl + Br (hydrogen bromide): exchange of bromine for chlorine; 0.090; 0.087
SC1CCCC1Br + ClCl (chlorine) → SC1CCC(Cl)C1Br + Cl (hydrogen chloride): chlorination of a saturated carbon; -1.297; -1.252